Isomers of C10H16O3, computed (isolated molecules, 298.15 K, ±1 kJ/mol):

| isomer | enthalpy above the lowest of these (kJ/mol) |
| --- | --- |
| O=C(/C=C\[C@@H](O)C1CCC1)CCO | 4.7 |
| O=C(/C=C/[C@@H](O)C1CCC1)CCO | 0.0 |